## Tautomeric equilibria (computed, gas phase, 298.15 K, ±1.2 to 3 kJ/mol)

tautomer A	tautomer B	ΔH (A to B) (kJ/mol)	ΔG (A to B) (kJ/mol)
COC(=O)CN=CCS	COC(O)=CN=CCS	70.9	71.1
N#CCC(=O)CC(=O)N=[N+]=[N-]	N#CC=C(O)CC(=O)N=[N+]=[N-]	13.2	16.1
N#CCC(=O)CC(=O)N=[N+]=[N-]	N#CCC(=O)C=C(O)N=[N+]=[N-]	9.0	12.9
N#CCC(=O)CC(=O)N=[N+]=[N-]	N#CC=C(O)C=C(O)N=[N+]=[N-]	68.8	71.5
N#CCC(=O)CC(=O)N=[N+]=[N-]	N#CCC(O)=CC(=O)N=[N+]=[N-]	-12.6	-9.1
O=C(O)CS(=O)(=O)NCCO	O=S(=O)(C=C(O)O)NCCO	59.1	57.6
CSCNC(=O)NCCN	CSCN=C(O)NCCN	64.9	61.6
CSCNC(=O)NCCN	CSCNC(O)=NCCN	58.7	59.0
CCC#CCNC(C)=O	C=C(O)NCC#CCC	102.4	106.7
CCC#CCNC(C)=O	CCC#CCN=C(C)O	54.1	57.0
C=Cc1nc2ccc(-c3ccccc3)cc2[nH]1	CC=C1N=c2ccc(-c3ccccc3)cc2=N1	89.9	89.8
C=Cc1nc2ccc(-c3ccccc3)cc2[nH]1	C=Cc1nc2cc(-c3ccccc3)ccc2[nH]1	0.7	1.0
NC(O)CC=O	NC(O)C=CO	31.1	32.2
CC(=O)CCC(N)=O	C=C(O)CCC(=N)O	102.6	107.7
CC(=O)CCC(N)=O	CC(O)=CCC(=N)O	93.9	97.4
CC(=O)CCC(N)=O	CC(=O)CC=C(N)O	88.3	90.6
CC(=O)CCC(N)=O	C=C(O)CC=C(N)O	149.4	152.2
CC(=O)Oc1ncc[nH]1	C=C(O)Oc1ncc[nH]1	93.7	96.4
COCNC(=O)C(N)CN	COCNC(O)=C(N)CN	111.6	109.9
COCNC(=O)C(N)CN	COCN=C(O)C(N)CN	62.2	60.7
COCNC(=O)C(N)CN	COCNC(O)C(=N)CN	92.7	92.1
COCNC(=O)C(N)CN	COCNC(O)C(N)C=N	96.6	94.8
C=CC(OC=CCC#N)[N+](=O)[O-]	C=CC(OC=CCC#N)=[N+]([O-])O	42.9	43.1
CCCC[N+](=O)[O-]	CCCC=[N+]([O-])O	49.1	48.4